# Vibrations, computed (isolated molecules, harmonic)

## N#C[C@H](N(CB(O)O)[C@H]1N[C@H]1O)S(=O)(=O)c1ncco1, C8H11BN4O6S

Frequencies (harmonic, cm-1): 11, 23, 32, 47, 56, 82, 106, 122, 132, 143, 174, 188, 199, 234, 247, 276, 302, 315, 342, 374, 398, 423, 426, 449, 499, 509, 557, 577, 592, 616, 620, 633, 702, 708, 751, 766, 776, 790, 808, 876, 884, 885, 925, 933, 944, 951, 982, 1037, 1070, 1097, 1111, 1115, 1137, 1152, 1164, 1179, 1193, 1218, 1225, 1237, 1261, 1269, 1286, 1347, 1363, 1366, 1377, 1398, 1414, 1421, 1450, 1464, 1478, 1515, 1571, 2282, 3010, 3075, 3090, 3109, 3151, 3282, 3310, 3561, 3678, 3711, 3858
Zero-point energy: 6.039 eV
Entropy at 298.15 K (vibrations below 60 cm^-1 counted as 60): 599.4 J/(mol K)
Rotational constants (GHz): 0.621, 0.212, 0.200

## N#C[C@](N)(B(O)O)c1cncnc1, C6H7BN4O2

Frequencies (harmonic, cm-1): 32, 68, 78, 116, 132, 201, 249, 257, 310, 358, 382, 405, 443, 459, 464, 551, 568, 621, 636, 673, 713, 741, 743, 879, 905, 939, 1000, 1011, 1018, 1041, 1059, 1079, 1113, 1150, 1195, 1218, 1231, 1305, 1369, 1382, 1450, 1464, 1490, 1601, 1626, 1664, 2277, 3176, 3191, 3198, 3485, 3570, 3770, 3861
Zero-point energy: 3.962 eV
Entropy at 298.15 K (vibrations below 60 cm^-1 counted as 60): 450.9 J/(mol K)
Rotational constants (GHz): 1.186, 0.639, 0.574